Computed bond strengths of CSCNCNC(C)=O (isolated molecules, 298.15 K, some bonds left out, from a machine-learned potential, ±2 kJ/mol):

bond	radicals formed	bond dissociation enthalpy (kJ/mol)
C-S	[CH3] + CC(=O)NCNC[S]	313.1
C-N	[CH2]SC + CC(=O)NC[NH]	328.4
C-N	CSC[NH] + [CH2]NC(C)=O	338.3
C-C	CSCNCN[C]=O + [CH3]	369.8
C-H	CS[CH]NCNC(C)=O + [H]	372.3
C-N	[CH2]NCSC + CC([NH])=O	387.7
C-H	[CH2]SCNCNC(C)=O + [H]	394.6
C-H	CSCN[CH]NC(C)=O + [H]	395.4
C-N	CSCNC[NH] + C[C]=O	408.6
N-H	CSC[N]CNC(C)=O + [H]	409.1
C-H	[CH2]C(=O)NCNCSC + [H]	411.2